Conformers (calculated, isolated molecules, atoms numbered as in the SMILES, hydrogens last, ±0.1 kcal/mol)

**C1CNC[C@@H](CO[C@@H]2CCC[C@@H]3[C@H]2C[C@H]2CNC[C@@H]23)C1**

{"conformer": "1", "shape": "C4-C5-C6-O7 -59°; C5-C6-O7-C8 -177°; C6-O7-C8-C9 -78°", "relative_energy_kcal_per_mol": 0.00}
{"conformer": "2", "shape": "C4-C5-C6-O7 -176°; C5-C6-O7-C8 -178°; C6-O7-C8-C9 -81°", "relative_energy_kcal_per_mol": 0.28}
{"conformer": "3", "shape": "C4-C5-C6-O7 -61°; C5-C6-O7-C8 170°; C6-O7-C8-C9 -173°", "relative_energy_kcal_per_mol": 1.48}
{"conformer": "4", "shape": "C4-C5-C6-O7 54°; C5-C6-O7-C8 94°; C6-O7-C8-C9 -130°", "relative_energy_kcal_per_mol": 3.46}

**C1CNC[C@@H](CO[C@H]2CCC[C@@H]3[C@@H]4CNC[C@@H]4C[C@H]32)C1**

{"conformer": "1", "shape": "C4-C5-C6-O7 -178°; C5-C6-O7-C8 168°; C6-O7-C8-C9 69°; C6 on C5 equatorial; O7 on C8 axial; C13 on C12 equatorial; C18 on C19 equatorial", "relative_energy_kcal_per_mol": 0.00}
{"conformer": "2", "shape": "C4-C5-C6-O7 61°; C5-C6-O7-C8 177°; C6-O7-C8-C9 133°; C6 on C5 equatorial; O7 on C8 axial; C13 on C12 equatorial; C18 on C19 equatorial", "relative_energy_kcal_per_mol": 0.53}
{"conformer": "3", "shape": "C4-C5-C6-O7 60°; C5-C6-O7-C8 170°; C6-O7-C8-C9 65°", "relative_energy_kcal_per_mol": 6.01}
{"conformer": "4", "shape": "C4-C5-C6-O7 -172°; C5-C6-O7-C8 -177°; C6-O7-C8-C9 72°", "relative_energy_kcal_per_mol": 6.28}
{"conformer": "5", "shape": "C4-C5-C6-O7 -66°; C5-C6-O7-C8 177°; C6-O7-C8-C9 124°", "relative_energy_kcal_per_mol": 6.99}

**CC(=O)OCC#CC(N)=O**

{"conformer": "1", "shape": "C1-C2-O4-C5 178°; C2-O4-C5-C6 -75°; C7-C8-N9-H16 4°", "relative_energy_kcal_per_mol": 0.00}
{"conformer": "2", "shape": "C1-C2-O4-C5 180°; C2-O4-C5-C6 180°; C7-C8-N9-H16 0°", "relative_energy_kcal_per_mol": 0.16}
{"conformer": "3", "shape": "C1-C2-O4-C5 -177°; C2-O4-C5-C6 77°; C7-C8-N9-H16 176°", "relative_energy_kcal_per_mol": 0.22}
{"conformer": "4", "shape": "C1-C2-O4-C5 -179°; C2-O4-C5-C6 -179°; C7-C8-N9-H16 177°", "relative_energy_kcal_per_mol": 0.49}
{"conformer": "5", "shape": "C1-C2-O4-C5 179°; C2-O4-C5-C6 180°; C7-C8-N9-H16 -179°", "relative_energy_kcal_per_mol": 0.76}

**C=C[C@@H](O/C=C\C(C)(C)C)c1ccc(OC)cc1**

{"conformer": "1", "shape": "C1-C2-C3-O4 -2°; C2-C3-O4-C5 -169°; C3-O4-C5-C6 -162°; C5-C6-C7-C8 58°; C2-C3-C11-C12 121°", "relative_energy_kcal_per_mol": 0.00}
{"conformer": "2", "shape": "C1-C2-C3-O4 -2°; C2-C3-O4-C5 -172°; C3-O4-C5-C6 179°; C5-C6-C7-C8 -179°; C2-C3-C11-C12 103°", "relative_energy_kcal_per_mol": 0.05}
{"conformer": "3", "shape": "C1-C2-C3-O4 122°; C2-C3-O4-C5 -172°; C3-O4-C5-C6 -174°; C5-C6-C7-C8 60°; C2-C3-C11-C12 97°", "relative_energy_kcal_per_mol": 0.36}
{"conformer": "4", "shape": "C1-C2-C3-O4 -131°; C2-C3-O4-C5 -167°; C3-O4-C5-C6 -161°; C5-C6-C7-C8 -7°; C2-C3-C11-C12 98°", "relative_energy_kcal_per_mol": 0.99}
{"conformer": "5", "shape": "C1-C2-C3-O4 124°; C2-C3-O4-C5 -171°; C3-O4-C5-C6 -177°; C5-C6-C7-C8 -11°; C2-C3-C11-C12 -91°", "relative_energy_kcal_per_mol": 1.46}

**O=C[C@@H](Cl)CCCc1ccccc1**

{"conformer": "1", "shape": "O1-C2-C3-Cl4 134°; C2-C3-C5-C6 68°; C3-C5-C6-C7 -178°; C5-C6-C7-C8 64°; C6-C7-C8-C9 72°", "relative_energy_kcal_per_mol": 0.00}
{"conformer": "2", "shape": "O1-C2-C3-Cl4 -133°; C2-C3-C5-C6 -177°; C3-C5-C6-C7 -54°; C5-C6-C7-C8 -54°; C6-C7-C8-C9 123°", "relative_energy_kcal_per_mol": 0.08}
{"conformer": "3", "shape": "O1-C2-C3-Cl4 134°; C2-C3-C5-C6 60°; C3-C5-C6-C7 59°; C5-C6-C7-C8 55°; C6-C7-C8-C9 65°", "relative_energy_kcal_per_mol": 0.10}
{"conformer": "4", "shape": "O1-C2-C3-Cl4 133°; C2-C3-C5-C6 66°; C3-C5-C6-C7 179°; C5-C6-C7-C8 -63°; C6-C7-C8-C9 106°", "relative_energy_kcal_per_mol": 0.19}
{"conformer": "5", "shape": "O1-C2-C3-Cl4 -138°; C2-C3-C5-C6 174°; C3-C5-C6-C7 -178°; C5-C6-C7-C8 -63°; C6-C7-C8-C9 103°", "relative_energy_kcal_per_mol": 0.20}

**CC(=O)N1CCCCCC[C@@H]1S(=O)(=O)Nc1cnoc1**

{"conformer": "1", "shape": "C1-C2-N4-C5 11°; C10-C11-S12-O13 71°; C11-S12-N15-C16 79°; S12-N15-C16-C17 51°; hydrogen bond N15-H···O3 2.02 Å", "relative_energy_kcal_per_mol": 0.00}
{"conformer": "2", "shape": "C1-C2-N4-C5 -4°; C10-C11-S12-O13 58°; C11-S12-N15-C16 77°; S12-N15-C16-C17 49°", "relative_energy_kcal_per_mol": 1.50}
{"conformer": "3", "shape": "C1-C2-N4-C5 6°; C10-C11-S12-O13 -157°; C11-S12-N15-C16 160°; S12-N15-C16-C17 146°; hydrogen bond N15-H···O3 1.89 Å", "relative_energy_kcal_per_mol": 2.75}
{"conformer": "4", "shape": "C1-C2-N4-C5 -1°; C10-C11-S12-O13 154°; C11-S12-N15-C16 -78°; S12-N15-C16-C17 -44°", "relative_energy_kcal_per_mol": 2.84}